Geometry and vibrations, computed (isolated molecules, Å, at the energy minimum):

**CS[C@H]1CCN[C@H](CN[C@]23CCC[C@H]2[C@@H](B(O)O)CCCN3)C1, C16H32BN3O2S**

Frequencies (harmonic, cm-1): 15, 17, 28, 36, 43, 61, 76, 110, 130, 147, 164, 169, 193, 196, 214, 232, 250, 255, 282, 288, 307, 329, 342, 349, 380, 402, 420, 437, 441, 455, 466, 482, 498, 510, 517, 547, 573, 591, 617, 647, 655, 727, 737, 757, 775, 799, 810, 821, 842, 861, 862, 866, 876, 895, 901, 928, 933, 945, 953, 965, 969, 972, 978, 982, 1011, 1026, 1030, 1034, 1047, 1053, 1078, 1087, 1102, 1114, 1120, 1131, 1138, 1160, 1167, 1182, 1190, 1193, 1210, 1220, 1240, 1242, 1247, 1260, 1265, 1279, 1288, 1307, 1309, 1316, 1321, 1322, 1332, 1344, 1356, 1357, 1361, 1367, 1374, 1376, 1383, 1384, 1388, 1400, 1403, 1405, 1419, 1423, 1469, 1476, 1479, 1480, 1486, 1488, 1488, 1494, 1496, 1501, 1506, 1507, 1509, 1516, 1528, 2942, 2958, 2970, 2980, 3014, 3020, 3027, 3032, 3037, 3043, 3045, 3046, 3048, 3051, 3062, 3068, 3071, 3078, 3085, 3087, 3090, 3095, 3096, 3099, 3105, 3140, 3143, 3494, 3517, 3536, 3866, 3871
Zero-point energy: 1292 kJ/mol
Entropy at 298.15 K (vibrations below 60 cm^-1 counted as 60): 670.6 J/(mol K)
Rotational constants (GHz): 0.426, 0.112, 0.100

55
C16H32BN3O2S
H 0.239 1.223 -0.443
H -1.148 -2.991 0.803
C -0.507 3.992 -0.077
H 0.611 -4.684 1.638
C 1.571 3.183 1.036
C 0.991 -4.637 0.615
C 0.873 -1.306 0.120
C -0.952 -3.186 -0.264
O -2.914 -4.526 -1.182
C 2.001 -3.501 0.559
H -1.066 1.541 2.286
H -2.329 7.253 0.329
H -0.871 -5.329 -0.163
H -2.232 2.804 0.442
C 1.279 -0.802 -2.270
C -0.507 1.974 1.450
H 0.621 0.049 -2.458
H 0.630 5.063 1.402
C -0.346 0.864 0.405
N 0.354 -0.259 1.006
H 2.132 -1.748 1.608
H -0.792 6.802 1.075
O -3.079 -2.130 -1.146
B -2.389 -3.292 -0.911
C -1.313 3.156 0.913
H 1.108 -2.948 -2.229
C -1.726 6.416 0.675
H -1.340 0.606 0.017
H -1.592 3.784 1.761
H 2.399 -3.400 -0.459
S -1.454 5.376 -0.771
H 2.023 -0.828 -3.065
C 0.448 -2.081 -2.178
N 0.756 2.456 2.003
H -2.276 5.891 1.452
H -3.964 -2.243 -1.495
H 1.511 -5.579 0.418
N 1.442 -2.254 1.069
H 1.859 2.572 0.166
C 1.903 -0.706 -0.877
H 2.805 -1.320 -0.845
H 0.174 -4.653 -1.376
H -0.958 -1.168 -0.923
C -0.178 -4.508 -0.351
H -0.239 -0.716 1.690
H -0.299 3.395 -0.970
H 2.849 -3.760 1.194
H 1.416 4.964 -0.179
H 2.192 0.303 -0.584
C -0.208 -1.952 -0.800
C 0.818 4.411 0.547
H 1.270 1.646 2.326
H 2.493 3.483 1.533
H -0.287 -2.178 -2.979
H -3.801 -4.521 -1.542

**CS[C@H]1CCN[C@H](CN[C@@]23CCC[C@H]2[C@H](B(O)O)CCCN3)C1, C16H32BN3O2S**

Frequencies (harmonic, cm-1): 21, 29, 33, 36, 52, 58, 76, 103, 112, 120, 132, 156, 166, 214, 217, 234, 248, 253, 263, 280, 313, 327, 334, 353, 366, 372, 411, 434, 454, 475, 488, 514, 517, 532, 554, 570, 579, 592, 628, 652, 683, 705, 715, 744, 770, 788, 809, 826, 842, 845, 856, 880, 880, 903, 921, 938, 948, 962, 971, 979, 994, 998, 1009, 1014, 1016, 1034, 1037, 1043, 1058, 1063, 1070, 1103, 1110, 1112, 1116, 1122, 1143, 1161, 1167, 1172, 1186, 1197, 1204, 1218, 1235, 1242, 1253, 1261, 1275, 1280, 1293, 1299, 1305, 1316, 1318, 1327, 1338, 1348, 1349, 1351, 1357, 1365, 1374, 1377, 1381, 1384, 1386, 1393, 1402, 1410, 1428, 1432, 1469, 1477, 1483, 1484, 1488, 1490, 1493, 1495, 1496, 1502, 1512, 1518, 1521, 1522, 1531, 2944, 2950, 2978, 3000, 3004, 3015, 3020, 3025, 3029, 3036, 3036, 3044, 3046, 3047, 3050, 3052, 3061, 3067, 3072, 3077, 3088, 3088, 3095, 3097, 3117, 3135, 3142, 3497, 3507, 3545, 3852, 3890
Zero-point energy: 1293 kJ/mol
Entropy at 298.15 K (vibrations below 60 cm^-1 counted as 60): 675.3 J/(mol K)
Rotational constants (GHz): 0.395, 0.121, 0.119

55
C16H32BN3O2S
C 1.199 -0.309 1.894
C -0.529 1.274 -3.066
H 1.188 1.023 -1.750
C -0.445 -1.463 -1.251
C 1.625 2.418 2.810
H -4.258 1.180 -4.186
H 3.436 0.195 5.982
H 3.222 -0.336 4.309
H 1.442 -1.853 0.439
H 1.910 -0.820 2.561
O -3.936 1.924 -1.966
H -0.597 0.814 2.066
H -0.133 2.098 3.974
C 0.613 -1.363 0.966
S 1.362 0.943 5.233
H -0.404 -3.430 -0.277
H -3.633 2.110 -1.077
O -3.384 0.852 -3.961
H -2.473 -2.474 0.541
C 0.708 1.498 3.621
H 2.164 -0.836 -3.339
H 0.528 -0.931 -3.972
H -0.774 1.006 -4.097
H -1.620 -1.240 -3.028
H 2.509 0.252 0.444
H 3.098 2.379 1.252
H -0.371 -0.355 3.367
C -2.441 -2.624 -0.536
H 3.686 1.348 4.669
H 0.987 3.027 2.165
H 1.568 1.378 -3.422
H 1.001 -2.512 -2.237
C 3.092 0.498 4.994
C 1.117 -0.675 -3.079
H -1.486 1.127 -1.137
N -0.323 -0.758 0.028
H -0.556 2.367 -3.021
H 3.372 1.175 2.508
C -1.621 -0.813 -2.020
C -1.004 -2.864 -0.990
H 0.104 -2.119 1.570
C -1.624 0.718 -2.145
H 0.033 0.172 -0.165
H -3.188 -0.585 -0.538
C 0.895 0.805 -2.781
H -3.693 -1.496 -1.954
C 2.598 1.667 1.909
C 0.141 0.379 2.744
N 1.869 0.710 1.084
C -2.865 -1.331 -1.264
H -3.087 -3.468 -0.773
H -0.994 -3.408 -1.938
B -3.034 1.189 -2.686
H 2.166 3.095 3.473
N 0.839 -1.557 -1.950

**CO[C@H]([C@@H](O)P(C)C)S(=O)(=O)c1cccnc1C(=O)S(C)(=O)=O, C12H18NO7PS2**

Frequencies (harmonic, cm-1): 26, 39, 57, 74, 86, 90, 110, 122, 125, 132, 146, 152, 162, 174, 181, 184, 195, 206, 214, 225, 242, 244, 258, 267, 287, 290, 314, 326, 329, 362, 370, 392, 402, 432, 460, 487, 531, 542, 569, 586, 625, 646, 665, 674, 696, 723, 730, 758, 787, 794, 819, 824, 846, 882, 912, 923, 928, 962, 981, 984, 994, 1016, 1023, 1067, 1088, 1096, 1145, 1160, 1169, 1176, 1189, 1224, 1226, 1235, 1272, 1285, 1287, 1309, 1320, 1336, 1343, 1355, 1361, 1374, 1425, 1449, 1456, 1462, 1468, 1469, 1471, 1477, 1480, 1485, 1500, 1521, 1612, 1618, 1815, 3025, 3027, 3036, 3041, 3057, 3059, 3110, 3121, 3123, 3129, 3140, 3164, 3186, 3188, 3190, 3211, 3223, 3674
Zero-point energy: 808 kJ/mol
Entropy at 298.15 K (vibrations below 60 cm^-1 counted as 60): 696.9 J/(mol K)
Rotational constants (GHz): 0.279, 0.223, 0.174

41
C12H18NO7PS2
H -1.663 -2.400 0.013
H -2.014 -0.643 -1.670
H -2.272 1.595 -1.837
H 1.598 -3.566 -0.951
H -2.666 1.531 0.763
C -4.244 -0.688 -0.189
C 1.572 -1.433 -0.893
S 0.136 -1.405 -1.945
H -0.947 2.645 -1.265
H -1.885 0.980 2.251
H 4.585 -1.591 1.422
H 2.601 3.268 2.428
C -1.504 -1.359 0.308
O 0.423 -0.557 -3.063
H -0.666 1.512 -2.615
H 3.264 3.326 0.768
C -1.195 1.675 -1.679
O -0.787 0.713 -0.694
O 0.808 1.104 1.914
H -5.226 -0.444 0.216
P -3.071 -0.877 1.216
H -0.207 -0.458 1.477
C 3.731 -1.577 0.757
O -0.420 -1.366 1.211
O -0.255 -2.770 -2.147
C 2.192 -0.304 -0.359
O 1.905 1.741 -1.617
O 0.493 3.163 0.546
H -3.626 1.227 2.227
C 2.844 2.687 1.540
N 3.235 -0.372 0.470
C 1.806 1.129 -0.600
S 1.306 2.057 0.954
H 3.492 1.848 1.771
C -1.172 -0.598 -0.969
H 3.625 -3.708 0.530
C 2.083 -2.682 -0.565
C -2.777 0.887 1.633
C 3.195 -2.755 0.259
H -4.337 -1.633 -0.727
H -3.961 0.098 -0.890

**CC(=O)N[C@H](CO)OP(=O)(O)O, C4H10NO6P**

Frequencies (harmonic, cm-1): 52, 58, 74, 109, 141, 152, 178, 193, 246, 270, 279, 312, 390, 410, 444, 461, 492, 550, 566, 607, 629, 675, 737, 755, 762, 898, 944, 978, 983, 1002, 1027, 1063, 1068, 1085, 1134, 1144, 1179, 1266, 1270, 1305, 1350, 1400, 1407, 1420, 1478, 1487, 1495, 1505, 1552, 1723, 3047, 3058, 3106, 3119, 3138, 3168, 3568, 3585, 3589, 3859
Zero-point energy: 442 kJ/mol
Entropy at 298.15 K (vibrations below 60 cm^-1 counted as 60): 475.3 J/(mol K)
Rotational constants (GHz): 1.050, 0.781, 0.569

22
C4H10NO6P
H 1.967 1.186 -2.384
O 0.931 -0.723 2.027
H -1.305 2.696 0.641
H -0.059 -2.133 -0.728
C 0.292 -0.061 -1.804
N 0.083 0.711 -0.710
H 0.579 1.096 2.006
H -0.751 -2.348 3.137
P -0.087 -1.497 1.314
H 1.409 0.009 -3.600
C -1.026 1.762 1.127
O -1.284 -0.632 0.758
C 1.578 0.183 -2.543
H -1.980 0.723 -0.527
O -0.498 -0.939 -2.131
H 2.313 -0.540 -2.190
O 0.413 -2.341 0.099
H 0.823 1.292 -0.344
H -1.757 1.544 1.909
O 0.271 1.944 1.641
O -0.814 -2.570 2.205
C -1.095 0.638 0.097